Heats of reaction, calculated (isolated molecules, 298.15 K, machine-learned potential, ±0.03 eV)

reaction: type; heat of reaction (eV)
COC(=O)CNC(=O)Cc1ccccc1 + nitric acid (O[N+](=O)[O-]) -> COC(=O)CNC(=O)Cc1ccc([N+](=O)[O-])cc1 + water (O): nitration of the aromatic ring with nitric acid; -1.309
FN1C=CC=CC1 + water (O) -> OC1CC=CCN1F: addition of water to the C=C bond; -0.562